Reaction enthalpies from bond strengths (calculated, isolated molecules, 298.15 K, bond dissociation enthalpies in kJ/mol, ±2 kJ/mol)

C=CC(OC(=O)CCc1ccccc1)C(C)(C)C + C → CC(=O)CCc1ccccc1 + C=CC(O)C(C)(C)C
Broken: C-O in C=CC(OC(=O)CCc1ccccc1)C(C)(C)C 426.7, C-H in C 438.0
Formed: C-C in CC(=O)CCc1ccccc1 353.9, O-H in C=CC(O)C(C)(C)C 444.8
ΔH = 864.7 - 798.7 = 66.0 kJ/mol

COC(=N)CCC(=O)O + [H][H] → COC=N + CCC(=O)O
Broken: C-C in COC(=N)CCC(=O)O 394.5, H-H in [H][H] 435.4
Formed: C-H in COC=N 424.7, C-H in CCC(=O)O 426.3
ΔH = 829.9 - 851.0 = -21.1 kJ/mol